Relaxed molecules: calculated positions (Å); atoms in the order of the SMILES, hydrogens last

27
C12H12N2O
C -3.102 1.957 -1.673
C -1.804 1.244 -2.016
C -1.086 0.667 -0.800
O -0.809 1.747 0.067
C -1.974 -0.310 -0.120
N -2.647 -1.095 0.399
C 0.208 -0.053 -1.227
C 1.009 -0.555 -0.059
C 0.768 -1.819 0.482
C 1.474 -2.263 1.590
C 2.436 -1.437 2.173
C 3.168 -1.890 3.321
N 3.759 -2.254 4.249
C 2.689 -0.172 1.643
C 1.977 0.260 0.533
H -2.918 2.779 -0.985
H -3.562 2.356 -2.574
H -3.812 1.275 -1.206
H -1.102 1.935 -2.487
H -1.987 0.429 -2.718
H -0.342 1.411 0.838
H 0.789 0.671 -1.798
H -0.057 -0.879 -1.888
H 0.018 -2.458 0.038
H 1.285 -3.242 2.006
H 3.439 0.459 2.097
H 2.180 1.237 0.115

Bonds of each atom but hydrogen, with their lengths:
C1: C2 1.520, H16 1.088, H17 1.087, H18 1.090
C2: C1 1.520, C3 1.525, H19 1.092, H20 1.091
C3: C2 1.525, O4 1.412, C5 1.485, C7 1.541
O4: C3 1.412, H21 0.962
C5: C3 1.485, N6 1.157
N6: C5 1.157
C7: C3 1.541, C8 1.503, H22 1.090, H23 1.091
C8: C7 1.503, C9 1.396, C15 1.397
C9: C8 1.396, C10 1.387, H24 1.081
C10: C9 1.387, C11 1.396, H25 1.080
C11: C10 1.396, C12 1.435, C14 1.395
C12: C11 1.435, N13 1.159
N13: C12 1.159
C14: C11 1.395, C15 1.388, H26 1.080
C15: C8 1.397, C14 1.388, H27 1.082

Triple bonds: C5#N6, C12#N13
Aromatic bonds: C8:C9, C8:C15, C9:C10, C10:C11, C11:C14, C14:C15

SMILES: CC[C@@](O)(C#N)Cc1ccc(C#N)cc1

25
C8H14O3
C 0.954 1.139 -2.690
O -0.119 0.557 -1.984
C -0.328 1.133 -0.701
C -1.695 0.650 -0.257
C -2.186 1.306 1.003
O -1.770 2.361 1.419
C 0.793 0.780 0.277
C 1.050 -0.716 0.410
C 0.236 -1.412 1.478
C 0.505 -2.884 1.659
O -0.588 -0.832 2.152
H 0.926 0.738 -3.699
H 1.921 0.897 -2.242
H 0.849 2.227 -2.732
H -0.358 2.224 -0.799
H -2.420 0.882 -1.045
H -1.716 -0.433 -0.134
H -3.000 0.780 1.529
H 1.708 1.269 -0.059
H 0.548 1.209 1.247
H 2.100 -0.912 0.640
H 0.860 -1.224 -0.541
H -0.092 -3.273 2.478
H 0.259 -3.415 0.739
H 1.564 -3.053 1.853

Bonds of each atom but hydrogen, with their lengths:
C1: O2 1.410, H12 1.086, H13 1.093, H14 1.094
O2: C1 1.410, C3 1.422
C3: O2 1.422, C4 1.516, C7 1.529, H15 1.096
C4: C3 1.516, C5 1.503, H16 1.096, H17 1.090
C5: C4 1.503, O6 1.208, H18 1.103
O6: C5 1.208
C7: C3 1.529, C8 1.524, H19 1.091, H20 1.089
C8: C7 1.524, C9 1.512, H21 1.093, H22 1.095
C9: C8 1.512, C10 1.507, O11 1.212
C10: C9 1.507, H23 1.086, H24 1.090, H25 1.090
O11: C9 1.212

Double bonds: C5=O6, C9=O11

SMILES: CO[C@@H](CC=O)CCC(C)=O

30
C9H17O3P
C -2.836 1.923 0.478
C -2.081 0.717 0.930
O -2.541 -0.389 1.069
O -0.783 1.015 1.154
C 0.105 -0.091 1.377
C 1.240 0.435 2.238
C 2.082 1.288 1.278
C 1.810 0.718 -0.136
C 0.825 -0.453 0.070
P -0.206 -0.767 -1.394
C 1.000 -1.176 -2.671
C -1.065 -2.312 -1.065
O -1.089 0.358 -1.770
H -3.899 1.759 0.613
H -2.506 2.810 1.010
H -2.612 2.043 -0.581
H -0.450 -0.914 1.816
H 1.814 -0.416 2.606
H 0.866 0.989 3.096
H 3.139 1.253 1.534
H 1.769 2.329 1.326
H 2.720 0.383 -0.630
H 1.349 1.476 -0.768
H 1.383 -1.375 0.267
H 1.585 -0.289 -2.905
H 0.462 -1.484 -3.567
H 1.666 -1.979 -2.355
H -1.623 -2.591 -1.958
H -0.365 -3.108 -0.814
H -1.764 -2.155 -0.246

Bonds of each atom but hydrogen, with their lengths:
C1: C2 1.493, H14 1.084, H15 1.086, H16 1.089
C2: C1 1.493, O3 1.206, O4 1.350
O3: C2 1.206
O4: C2 1.350, C5 1.436
C5: O4 1.436, C6 1.519, C9 1.535, H17 1.085
C6: C5 1.519, C7 1.536, H18 1.090, H19 1.088
C7: C6 1.536, C8 1.549, H20 1.088, H21 1.088
C8: C7 1.549, C9 1.544, H22 1.088, H23 1.089
C9: C5 1.535, C8 1.544, P10 1.818, H24 1.096
P10: C9 1.818, C11 1.803, C12 1.798, O13 1.479
C11: P10 1.803, H25 1.088, H26 1.090, H27 1.090
C12: P10 1.798, H28 1.089, H29 1.089, H30 1.088
O13: P10 1.479

Double bonds: C2=O3, P10=O13

SMILES: CC(=O)O[C@@H]1CCC[C@@H]1P(C)(C)=O

19
C7H9NO2
C 2.938 -1.444 -0.292
C 1.724 -0.915 -0.904
C 0.725 -0.485 -1.425
C -0.499 0.065 -2.007
C -1.406 0.605 -0.918
O -1.749 1.767 -0.865
N -1.883 -0.366 -0.032
C -1.617 -0.271 1.209
C -0.782 0.830 1.818
O -1.593 1.965 2.050
H 3.280 -2.331 -0.821
H 3.735 -0.704 -0.316
H 2.758 -1.716 0.746
H -1.037 -0.714 -2.548
H -0.278 0.882 -2.688
H -2.075 -1.002 1.870
H 0.059 1.060 1.158
H -0.392 0.519 2.783
H -1.903 2.257 1.183

Bonds of each atom but hydrogen, with their lengths:
C1: C2 1.459, H11 1.088, H12 1.088, H13 1.088
C2: C1 1.459, C3 1.206
C3: C2 1.206, C4 1.463
C4: C3 1.463, C5 1.517, H14 1.090, H15 1.086
C5: C4 1.517, O6 1.213, N7 1.398
O6: C5 1.213
N7: C5 1.398, C8 1.273
C8: N7 1.273, C9 1.510, H16 1.087
C9: C8 1.510, O10 1.414, H17 1.094, H18 1.086
O10: C9 1.414, H19 0.966

Double bonds: C5=O6, N7=C8
Triple bond: C2#C3

SMILES: CC#CCC(=O)/N=C\CO